Calculated positions (Å), relaxed molecules. Atoms in the order of the SMILES, hydrogens last

NC(=O)/C=C\C=C\Oc1ccccc1

25
NC(=O)/C=C\C=C\Oc1ccccc1
N -4.772 3.260 0.273
C -3.537 2.680 0.194
O -2.542 3.340 -0.059
C -3.546 1.216 0.414
C -2.451 0.433 0.446
C -1.075 0.835 0.277
C -0.110 -0.091 0.354
O 1.202 0.256 0.290
C 2.102 -0.724 -0.054
C 3.378 -0.610 0.487
C 4.345 -1.546 0.152
C 4.042 -2.595 -0.714
C 2.766 -2.693 -1.252
C 1.788 -1.755 -0.931
H -5.560 2.760 0.635
H -4.812 4.261 0.233
H -4.512 0.751 0.563
H -2.614 -0.626 0.623
H -0.839 1.872 0.098
H -0.310 -1.143 0.523
H 3.589 0.209 1.159
H 5.336 -1.460 0.572
H 4.798 -3.322 -0.971
H 2.525 -3.495 -1.934
H 0.806 -1.813 -1.378

C=C[C@@H](CF)OC/C=C/CF

23
C=C[C@@H](CF)OC/C=C/CF
C -2.378 -0.470 2.066
C -2.190 0.437 1.109
C -1.247 0.249 -0.042
C -2.000 0.288 -1.350
F -1.160 -0.057 -2.397
O -0.294 1.300 -0.089
C 0.750 1.143 0.854
C 1.840 0.223 0.393
C 1.912 -0.289 -0.833
C 3.004 -1.190 -1.296
F 3.935 -1.422 -0.297
H -1.844 -1.411 2.055
H -3.066 -0.297 2.880
H -2.719 1.384 1.137
H -0.743 -0.719 0.044
H -2.375 1.293 -1.539
H -2.823 -0.425 -1.333
H 1.156 2.142 1.023
H 0.348 0.796 1.811
H 2.609 -0.010 1.120
H 1.150 -0.056 -1.566
H 3.533 -0.752 -2.144
H 2.604 -2.158 -1.604